Calculated heats of reaction (isolated molecules, 298.15 K, from a machine-learned potential, ±3 kJ/mol)

reaction                                                                         type                                              reaction enthalpy (kJ/mol)
CN(C)COC(=O)CC(C)(C)C + O ⇌ CC(C)(C)CC(=O)O + CN(C)CO                            hydrolysis of the C(=O)-O bond                    19
CN(C)COC(=O)CC(C)(C)C + ClCl ⇌ CN(C)C(Cl)OC(=O)CC(C)(C)C + Cl                    chlorination of a saturated carbon                -136
CN(C)COC(=O)CC(C)(C)C + C ⇌ CC + CC(C)CC(=O)OCN(C)C                              exchange of groups with methane                   18
CN(C)COC(=O)CC(C)(C)C + ClCl ⇌ CN(CCl)COC(=O)CC(C)(C)C + Cl                      chlorination of a saturated carbon                -136
CN(C)COC(=O)CC1CC1 + O ⇌ CN(C)CO + O=C(O)CC1CC1                                  hydrolysis of the C(=O)-O bond                    18
CN(C)COC(=O)CC1CC1 + [H][H] ⇌ CCCCC(=O)OCN(C)C                                   opening of the three-membered ring with hydrogen  -153
CN(C)COC(=O)CC1CC1 + C ⇌ CCC1CC1 + CN(C)COC=O                                    exchange of groups with methane                   40
CN(C)COC(=O)CC1CC1 + ClCl ⇌ CN(C)COC(=O)C(Cl)C1CC1 + Cl                          chlorination of a saturated carbon                -113
CN(C)COC(=O)CC1CC1 + [H][H] ⇌ CC(C)CC(=O)OCN(C)C                                 opening of the three-membered ring with hydrogen  -161
CN(C)COC(=O)CC1CC1 + ClCl ⇌ CN(C)C(Cl)OC(=O)CC1CC1 + Cl                          chlorination of a saturated carbon                -134
CN(C)COC(=O)CC1CC1 + C ⇌ CC(=O)OCN(C)C + CC1CC1                                  exchange of groups with methane                   11
CN(C)COC(=O)CCc1ccccc1 + C ⇌ CCCc1ccccc1 + CN(C)COC=O                            exchange of groups with methane                   48
CN(C)COC(=O)CCc1ccccc1 + ClCl ⇌ CN(C)C(Cl)OC(=O)CCc1ccccc1 + Cl                  chlorination of a saturated carbon                -130
CN(C)COC(=O)CCc1ccccc1 + C ⇌ CCC(=O)OCN(C)C + Cc1ccccc1                          exchange of groups with methane                   19
CN(C)COC(=O)CCc1ccccc1 + O[N+](=O)[O-] ⇌ CN(C)COC(=O)CCc1ccccc1[N+](=O)[O-] + O  nitration of the aromatic ring with nitric acid   -120
CN(C)COC(=O)CCc1ccccc1 + ClCl ⇌ CN(C)COC(=O)CCc1ccccc1Cl + Cl                    chlorination of the aromatic ring                 -124
CN(C)COC(=O)CCc1ccccc1 + ClCl ⇌ CN(CCl)COC(=O)CCc1ccccc1 + Cl                    chlorination of a saturated carbon                -131
CN(C)COC(=O)CCc1ccccc1 + O ⇌ CN(C)CO + O=C(O)CCc1ccccc1                          hydrolysis of the C(=O)-O bond                    24
CN(C)COC(=O)CCc1ccccc1 + ClCl ⇌ CN(C)COC(=O)CCc1cccc(Cl)c1 + Cl                  chlorination of the aromatic ring                 -123